Bonds broken and formed (calculated, isolated molecules, 298.15 K, bond dissociation enthalpies in kcal/mol, machine-learned potential, ±0.6 kcal/mol):

CC(C)(C)c1nccc(C#N)n1 + Br (hydrogen bromide) -> N#Cc1ccnc(Br)n1 + CC(C)C (isobutane)
Broken: C-C in CC(C)(C)c1nccc(C#N)n1 100.5, Br-H in Br (hydrogen bromide) 87.2
Formed: C-Br in N#Cc1ccnc(Br)n1 77.5, C-H in CC(C)C (isobutane) 96.8
ΔH = 187.7 - 174.3 = 13.4 kcal/mol